**Conformers (computed, gas phase, atoms numbered as in the SMILES, hydrogens last, from a machine-learned potential, ±0.1 kcal/mol)**

CS/C=C\[C@@H](O)[C@H]1CO1

conformer  shape                                                                                                     energy above the lowest (kcal/mol)
1          C1-S2-C3-C4 -153°; C3-C4-C5-O6 153°; C4-C5-O6-H16 175°; C4-C5-C7-C8 106°                                  0.00
2          C1-S2-C3-C4 -152°; C3-C4-C5-O6 143°; C4-C5-O6-H16 80°; C4-C5-C7-C8 -154°; hydrogen bond O6-H···O9 2.19 Å  0.35
3          C1-S2-C3-C4 -154°; C3-C4-C5-O6 138°; C4-C5-O6-H16 80°; C4-C5-C7-C8 -155°; hydrogen bond O6-H···O9 2.19 Å  0.41
4          C1-S2-C3-C4 -158°; C3-C4-C5-O6 123°; C4-C5-O6-H16 -43°; C4-C5-C7-C8 -131°                                 2.15

CSCOC(=O)NCC=O

conformer  shape                                                                                     energy above the lowest (kcal/mol)
1          C1-S2-C3-O4 -69°; S2-C3-O4-C5 -178°; C3-O4-C5-O6 1°; O4-C5-N7-C8 180°; C5-N7-C8-C9 -178°  0.00
2          C1-S2-C3-O4 -78°; S2-C3-O4-C5 98°; C3-O4-C5-O6 3°; O4-C5-N7-C8 178°; C5-N7-C8-C9 -75°     0.92
3          C1-S2-C3-O4 71°; S2-C3-O4-C5 -178°; C3-O4-C5-O6 1°; O4-C5-N7-C8 165°; C5-N7-C8-C9 -99°    0.96
4          C1-S2-C3-O4 -70°; S2-C3-O4-C5 -177°; C3-O4-C5-O6 0°; O4-C5-N7-C8 -3°; C5-N7-C8-C9 -177°   1.45
5          C1-S2-C3-O4 71°; S2-C3-O4-C5 176°; C3-O4-C5-O6 -1°; O4-C5-N7-C8 179°; C5-N7-C8-C9 79°     2.01